Computed electron affinities of radicals (isolated molecules, 298.15 K, machine-learned potential, ±1.9 kJ/mol):

| radical | anion | electron affinity (kJ/mol) |
| --- | --- | --- |
| [NH]C(=O)C=CC1CC1N | [NH-]C(=O)C=CC1CC1N | 272 |
| [NH]C=CC1CC1Cl | [NH-]C=CC1CC1Cl | 147 |
| [O]C(=O)C=CC1CC1 | O=C([O-])C=CC1CC1 | 326 |
| OC1CC1C=C[S] | OC1CC1C=C[S-] | 237 |